Calculated positions (Å) and forces (eV/Å, ±0.009), distorted molecules. Atoms in the order of the SMILES, hydrogens last

CC(C)[C@@](N)(O)C[N+](=O)[O-]

Energy above the relaxed shape: 3.406 eV

atom x y z Fx Fy Fz
C1 1.675 -1.141 0.519 1.930 -1.547 2.982
C2 0.738 -0.063 -0.065 4.418 -3.721 -1.416
C3 0.841 -0.374 -1.554 -5.324 -0.221 -2.386
C4 -0.511 -0.060 0.651 -3.536 -0.983 -0.865
N5 -1.257 -1.458 0.420 -1.242 5.517 0.628
O6 -0.298 0.303 2.022 -0.474 -0.194 -0.628
C7 -1.416 0.972 -0.139 -1.873 -2.805 1.276
N8 -0.685 2.220 -0.135 -3.921 -1.880 -12.841
O9 -0.390 2.747 0.802 2.815 4.398 6.495
O10 -0.650 2.678 -1.481 0.698 -0.750 5.150
H11 1.432 -2.173 0.250 -1.029 0.110 0.013
H12 2.727 -1.239 0.158 -0.619 1.313 -0.096
H13 1.821 -1.179 1.700 -0.644 0.425 -2.375
H14 1.229 0.832 0.067 0.998 2.232 0.566
H15 1.744 -0.509 -2.103 1.043 0.059 0.581
H16 0.142 -1.237 -1.850 1.401 0.311 0.990
H17 0.211 0.327 -2.181 1.153 0.255 0.693
H18 -0.682 -2.115 0.833 0.999 -1.734 1.362
H19 -2.135 -1.271 0.977 1.327 -1.049 -0.593
H20 -0.039 1.249 2.068 -0.307 -0.906 -0.203
H21 -1.604 0.525 -1.165 0.441 1.173 1.406
H22 -2.434 1.122 0.394 1.746 -0.002 -0.738

Bond to hydrogen, length, relaxed length, force on H away from its neighbour:
C1–H11 1.094 1.092 0.122
C1–H12 1.117 1.089 -0.667
C1–H13 1.191 1.087 -2.448
C2–H14 1.029 1.095 2.489
C3–H15 1.065 1.090 0.577
C3–H16 1.149 1.089 -1.341
C3–H17 1.132 1.088 -0.868
N5–H18 0.966 1.011 2.357
N5–H19 1.056 1.013 -1.601
O6–H20 0.982 0.964 -0.963
C7–H21 1.135 1.082 -1.806
C7–H22 1.159 1.088 -1.873

FC(F)(F)c1ccc(CC[C@@H](S)Cl)cc1

Energy above the relaxed shape: 0.520 eV

atom x y z Fx Fy Fz
F1 -1.207 -0.271 -4.278 -0.017 0.002 0.000
C2 0.033 -0.515 -3.840 -0.008 -0.006 -0.008
F3 0.824 0.445 -4.328 0.014 0.008 -0.004
F4 0.423 -1.666 -4.409 0.006 -0.005 0.004
C5 0.094 -0.588 -2.344 0.030 0.010 0.012
C6 1.245 -0.190 -1.675 -0.029 -0.017 -0.014
C7 1.308 -0.300 -0.291 0.028 0.016 0.029
C8 0.232 -0.807 0.437 0.014 0.000 -0.060
C9 0.279 -0.878 1.938 0.016 0.078 -0.015
C10 -0.546 0.231 2.597 -0.248 0.290 0.209
C11 -0.100 1.631 2.212 0.202 0.748 -0.280
S12 -1.159 2.946 2.903 -2.944 -5.900 3.320
Cl13 1.606 1.907 2.710 0.096 -0.089 -0.011
C14 -0.914 -1.205 -0.254 -0.014 -0.015 0.036
C15 -0.987 -1.101 -1.635 -0.017 -0.001 -0.010
H16 2.081 0.209 -2.230 0.007 0.003 0.004
H17 2.199 0.019 0.233 -0.016 -0.005 -0.010
H18 1.311 -0.813 2.280 0.012 -0.004 0.001
H19 -0.116 -1.838 2.273 -0.014 0.020 0.012
H20 -1.592 0.134 2.297 -0.021 0.004 0.011
H21 -0.502 0.132 3.683 -0.012 -0.010 -0.002
H22 -0.104 1.762 1.135 0.078 -0.132 -0.055
H23 -0.710 3.899 2.379 2.828 5.002 -3.158
H24 -1.757 -1.604 0.296 0.005 0.004 -0.009
H25 -1.880 -1.410 -2.160 0.006 -0.001 0.000

Bond to hydrogen, length, relaxed length, force on H away from its neighbour:
C6–H16 1.080 1.080 0.004
C7–H17 1.082 1.082 -0.019
C9–H18 1.089 1.089 0.011
C9–H19 1.091 1.091 -0.009
C10–H20 1.092 1.092 0.017
C10–H21 1.091 1.091 -0.002
C11–H22 1.085 1.085 0.038
S12–H23 1.177 1.337 6.537
C14–H24 1.083 1.083 -0.010
C15–H25 1.081 1.081 -0.005

CSCN=C=O

Energy above the relaxed shape: 2.346 eV

atom x y z Fx Fy Fz
C1 -1.510 -0.594 0.600 2.472 -1.273 2.186
S2 -0.613 0.889 0.979 0.957 1.395 0.036
C3 1.143 0.541 0.525 -6.067 -12.148 -0.475
N4 1.315 0.034 -0.811 1.981 -0.259 5.239
C5 1.010 0.258 -1.882 -5.258 3.788 -11.930
O6 0.515 0.585 -3.043 3.200 -2.281 6.202
H7 -1.285 -1.412 1.343 0.005 0.705 -0.817
H8 -1.225 -0.878 -0.367 -0.360 -0.620 -1.440
H9 -2.489 -0.317 0.783 -2.103 0.415 -0.342
H10 1.665 1.252 0.795 5.357 6.922 2.264
H11 1.378 -0.535 1.139 -0.184 3.354 -0.925

Bond to hydrogen, length, relaxed length, force on H away from its neighbour:
C1–H7 1.128 1.087 -1.049
C1–H8 1.047 1.087 1.400
C1–H9 1.034 1.087 2.042
C3–H10 0.922 1.089 9.029
C3–H11 1.261 1.087 -3.347